Geometry (computed, gas phase, Å, at the energy minimum)

36
C15H19FO
C -0.5888 3.5580 0.0677
C 0.2390 2.9108 -0.8311
C 1.8824 -0.8205 1.1186
H -1.1462 -1.3779 -3.5783
C -1.4658 -0.4906 -1.0092
H 3.3231 -1.6956 2.4788
H -0.5358 -0.9817 -1.3174
C -0.0510 1.5917 -1.1620
H -0.8011 -0.5134 1.5347
H -2.8097 1.1128 0.7288
H -0.4087 -3.4015 0.5135
C 2.8898 -0.4656 0.0272
C -2.4333 -0.5173 -2.1519
C 2.5755 -0.9004 2.4783
C -1.1475 0.9368 -0.6079
C -0.0882 -2.4043 0.7936
H 1.1318 -0.0293 1.1579
H 1.9044 -2.9319 0.5356
H -1.8266 -1.8976 1.9150
H 1.0873 3.4305 -1.2511
H 3.0814 0.0375 2.7083
H 3.3534 0.5000 0.2292
H 1.8600 -1.1111 3.2720
H 2.4121 -0.4177 -0.9510
C -1.9631 1.6228 0.2901
C -2.1271 -0.9743 -3.3635
H -2.8461 -0.9586 -4.1691
C -1.1916 -1.4567 1.1477
H -3.4187 -0.1189 -1.9399
F -0.3140 4.8303 0.4028
H -2.3043 3.4851 1.3369
H 0.5857 1.0680 -1.8635
O -2.0708 -1.2155 0.0502
C -1.6874 2.9404 0.6379
C 1.2196 -2.1272 0.7921
H 3.6801 -1.2171 -0.0210

Structure: C=C[C@H](OC/C=C\C(C)C)c1ccc(F)cc1